Geometry (calculated, isolated molecules, Å, at the energy minimum)

N#CC/C=C/N, C4H6N2:

Rotational constants (GHz): 8.149, 2.031, 1.645

12
N#CC/C=C/N C4H6N2
N 2.4861 1.4919 0.6510
C 1.9371 0.7881 -0.0833
C 1.2168 -0.1005 -0.9944
C -0.1778 -0.4178 -0.5274
C -0.7507 0.1261 0.5495
N -2.0649 -0.0744 0.9524
H 1.2035 0.3743 -1.9775
H 1.8055 -1.0135 -1.0989
H -0.7264 -1.1225 -1.1402
H -0.2023 0.8349 1.1574
H -2.5117 -0.8902 0.5686
H -2.2151 0.0036 1.9428

N#CC/C=C\N, C4H6N2:

Rotational constants (GHz): 5.834, 2.901, 2.101

12
N#CC/C=C\N C4H6N2
N 1.6622 1.3742 1.5435
C 1.4651 0.4250 0.9125
C 1.1277 -0.7670 0.1269
C 0.1103 -0.4896 -0.9504
C -1.0659 0.1126 -0.7322
N -1.5472 0.5559 0.4878
H 2.0470 -1.1527 -0.3081
H 0.7646 -1.5210 0.8301
H 0.3378 -0.8247 -1.9491
H -1.7527 0.2332 -1.5583
H -0.8577 0.8270 1.1709
H -2.2914 1.2272 0.4265

O=C1C[C@H](c2ccccc2)CO1, C10H10O2:

Rotational constants (GHz): 2.896, 0.472, 0.462

22
O=C1C[C@H](c2ccccc2)CO1 C10H10O2
O -2.2346 -0.0593 3.7913
C -1.7792 0.2167 2.7223
C -0.8941 -0.6255 1.8268
C -1.0487 0.0355 0.4598
C 0.0914 -0.1494 -0.5026
C 1.3879 0.2533 -0.1736
C 2.4354 0.0735 -1.0675
C 2.2038 -0.5151 -2.3072
C 0.9186 -0.9189 -2.6452
C -0.1288 -0.7342 -1.7477
C -1.2961 1.4873 0.8776
O -2.0080 1.4146 2.1213
H 0.1304 -0.5430 2.1948
H -1.1875 -1.6697 1.8673
H -1.9628 -0.3414 -0.0025
H 1.5869 0.7082 0.7887
H 3.4322 0.3915 -0.7965
H 3.0195 -0.6581 -3.0011
H 0.7288 -1.3781 -3.6049
H -1.1281 -1.0521 -2.0152
H -0.3585 2.0208 1.0402
H -1.9086 2.0433 0.1738

C=C[C@H](C)N/C=C/[N+](=O)[O-], C6H10N2O2:

Rotational constants (GHz): 2.506, 0.671, 0.563

20
C=C[C@H](C)N/C=C/[N+](=O)[O-] C6H10N2O2
C 0.3005 1.1506 -2.0869
C -0.5730 0.3557 -1.4753
C -0.1878 -0.8417 -0.6513
C -0.7157 -2.1269 -1.2693
N -0.7022 -0.7382 0.7042
C -0.2171 0.1065 1.6364
C 0.8205 0.9520 1.4778
N 1.2258 1.7546 2.5899
O 2.1817 2.5025 2.3996
O 0.6219 1.6688 3.6568
H 1.3667 0.9800 -2.0073
H -0.0229 1.9916 -2.6820
H -1.6384 0.5454 -1.5569
H 0.9036 -0.8897 -0.5899
H -0.4160 -2.9910 -0.6783
H -0.3317 -2.2407 -2.2798
H -1.8053 -2.0995 -1.3257
H -1.5034 -1.2899 0.9470
H -0.7041 0.0836 2.6013
H 1.3969 1.1262 0.5897

C=C[C@H](C)N/C=C\[N+](=O)[O-], C6H10N2O2:

Rotational constants (GHz): 2.667, 0.675, 0.635

20
C=C[C@H](C)N/C=C\[N+](=O)[O-] C6H10N2O2
C -1.0166 1.8008 -1.0901
C -0.3784 0.8726 -1.7987
C 0.2914 -0.3507 -1.2270
C -0.3007 -1.6208 -1.8248
N 0.2045 -0.4164 0.2167
C 1.0740 0.2017 1.0211
C 1.0183 0.3503 2.3714
N -0.0599 -0.1259 3.1464
O -1.0004 -0.7043 2.5724
O -0.0230 0.0559 4.3584
H -1.4845 2.6433 -1.5768
H -1.0889 1.7425 -0.0128
H -0.3248 0.9603 -2.8785
H 1.3546 -0.3099 -1.4817
H -0.2399 -1.5921 -2.9110
H -1.3515 -1.7075 -1.5487
H 0.2317 -2.4984 -1.4643
H -0.6346 -0.7626 0.6626
H 1.9405 0.6237 0.5270
H 1.7881 0.8377 2.9383

NC(=O)COCCO, C4H9NO3:

Rotational constants (GHz): 4.139, 1.197, 1.016

17
NC(=O)COCCO C4H9NO3
N -0.5074 0.8713 -1.7102
C -0.5371 -0.4575 -1.9537
O -1.1154 -0.9661 -2.8952
C 0.2508 -1.3337 -0.9869
O 0.7748 -0.6559 0.1319
C -0.1855 -0.4219 1.1476
C 0.3524 0.7006 2.0010
O 0.6043 1.8551 1.2107
H -0.1062 1.2441 -0.8665
H -1.0532 1.4654 -2.3068
H -0.3963 -2.1630 -0.6928
H 1.0932 -1.7440 -1.5403
H -1.1418 -0.1245 0.7081
H -0.3413 -1.3260 1.7447
H 1.2627 0.3792 2.5102
H -0.3830 0.9810 2.7520
H 1.4289 1.6958 0.7461